Effects of one substituent, computed (isolated molecules, 298.15 K, machine-learned potential, ±0.5 kcal/mol)

Bond dissociation enthalpy:

substituent: molecule, product, bond dissociation enthalpy (kcal/mol)
- carbamoyl: NC(=O)C1CCN(C(=O)O)CC1, NC(=O)C1C[CH]N(C(=O)O)CC1 + [H], 93.4
- isopropyl: CC(C)C1CCN(C(=O)O)CC1, CC(C)C1C[CH]N(C(=O)O)CC1 + [H], 93.4
- tert-butyl: CC(C)(C)C1CCN(C(=O)O)CC1, CC(C)(C)C1C[CH]N(C(=O)O)CC1 + [H], 93.5
- ethyl: CCC1CCN(C(=O)O)CC1, CCC1C[CH]N(C(=O)O)CC1 + [H], 93.5
- methyl: CC1CCN(C(=O)O)CC1, CC1C[CH]N(C(=O)O)CC1 + [H], 93.6
- vinyl: C=CC1CCN(C(=O)O)CC1, C=CC1C[CH]N(C(=O)O)CC1 + [H], 93.6
- cyclopropyl: O=C(O)N1CCC(C2CC2)CC1, O=C(O)N1[CH]CC(C2CC2)CC1 + [H], 93.6
- methylthio: CSC1CCN(C(=O)O)CC1, CSC1C[CH]N(C(=O)O)CC1 + [H], 93.6
- phenyl: O=C(O)N1CCC(c2ccccc2)CC1, O=C(O)N1[CH]CC(c2ccccc2)CC1 + [H], 93.7
- formyl: O=CC1CCN(C(=O)O)CC1, O=CC1C[CH]N(C(=O)O)CC1 + [H], 93.8
- dimethylamino: CN(C)C1CCN(C(=O)O)CC1, CN(C)C1C[CH]N(C(=O)O)CC1 + [H], 93.8
- trifluoromethyl: O=C(O)N1CCC(C(F)(F)F)CC1, O=C(O)N1[CH]CC(C(F)(F)F)CC1 + [H], 93.8
- acetyl: CC(=O)C1CCN(C(=O)O)CC1, CC(=O)C1C[CH]N(C(=O)O)CC1 + [H], 93.9
- methoxy: COC1CCN(C(=O)O)CC1, COC1C[CH]N(C(=O)O)CC1 + [H], 93.9
- acetoxy: CC(=O)OC1CCN(C(=O)O)CC1, CC(=O)OC1C[CH]N(C(=O)O)CC1 + [H], 93.9
- aminomethyl: NCC1CCN(C(=O)O)CC1, NCC1C[CH]N(C(=O)O)CC1 + [H], 93.9
- hydroxy: O=C(O)N1CCC(O)CC1, O=C(O)N1[CH]CC(O)CC1 + [H], 94.0
- methylsulfonyl: CS(=O)(=O)C1CCN(C(=O)O)CC1, CS(=O)(=O)C1C[CH]N(C(=O)O)CC1 + [H], 94.1
- hydroxymethyl: O=C(O)N1CCC(CO)CC1, O=C(O)N1[CH]CC(CO)CC1 + [H], 94.1
- methoxycarbonyl: COC(=O)C1CCN(C(=O)O)CC1, COC(=O)C1C[CH]N(C(=O)O)CC1 + [H], 94.1
- cyano: N#CC1CCN(C(=O)O)CC1, N#CC1C[CH]N(C(=O)O)CC1 + [H], 94.1
- H: O=C(O)N1CCCCC1, O=C(O)N1[CH]CCCC1 + [H], 94.1
- acetamido: CC(=O)NC1CCN(C(=O)O)CC1, CC(=O)NC1C[CH]N(C(=O)O)CC1 + [H], 94.2
- benzyl: O=C(O)N1CCC(Cc2ccccc2)CC1, O=C(O)N1[CH]CC(Cc2ccccc2)CC1 + [H], 94.2
- chloro: O=C(O)N1CCC(Cl)CC1, O=C(O)N1[CH]CC(Cl)CC1 + [H], 94.2
- mercapto: O=C(O)N1CCC(S)CC1, O=C(O)N1[CH]CC(S)CC1 + [H], 94.4
- nitro: O=C(O)N1CCC([N+](=O)[O-])CC1, O=C(O)N1[CH]CC([N+](=O)[O-])CC1 + [H], 94.5
- fluoro: O=C(O)N1CCC(F)CC1, O=C(O)N1[CH]CC(F)CC1 + [H], 94.6
- carboxy: O=C(O)C1CCN(C(=O)O)CC1, O=C(O)C1C[CH]N(C(=O)O)CC1 + [H], 94.7
- bromo: O=C(O)N1CCC(Br)CC1, O=C(O)N1[CH]CC(Br)CC1 + [H], 94.9
- amino: NC1CCN(C(=O)O)CC1, NC1C[CH]N(C(=O)O)CC1 + [H], 97.0
- ethynyl: C#CC1CCN(C(=O)O)CC1, C#CC1C[CH]N(C(=O)O)CC1 + [H], 97.1

- silyl: O=CCC(=O)NC[SiH3], O=C[CH]C(=O)NC[SiH3] + [H], 89.8
- tert-butyl: CC(C)(C)CNC(=O)CC=O, CC(C)(C)CNC(=O)[CH]C=O + [H], 89.8
- cyclopropyl: O=CCC(=O)NCC1CC1, O=C[CH]C(=O)NCC1CC1 + [H], 89.8
- isopropyl: CC(C)CNC(=O)CC=O, CC(C)CNC(=O)[CH]C=O + [H], 89.8
- ethyl: CCCNC(=O)CC=O, CCCNC(=O)[CH]C=O + [H], 89.8
- methyl: CCNC(=O)CC=O, CCNC(=O)[CH]C=O + [H], 89.9
- H: CNC(=O)CC=O, CNC(=O)[CH]C=O + [H], 89.9
- amino: NCNC(=O)CC=O, NCNC(=O)[CH]C=O + [H], 89.9
- dimethylamino: CN(C)CNC(=O)CC=O, CN(C)CNC(=O)[CH]C=O + [H], 89.9
- benzyl: O=CCC(=O)NCCc1ccccc1, O=C[CH]C(=O)NCCc1ccccc1 + [H], 89.9
- methylthio: CSCNC(=O)CC=O, CSCNC(=O)[CH]C=O + [H], 90.0
- phenyl: O=CCC(=O)NCc1ccccc1, O=C[CH]C(=O)NCc1ccccc1 + [H], 90.0
- acetyl: CC(=O)CNC(=O)CC=O, CC(=O)CNC(=O)[CH]C=O + [H], 90.0
- methoxycarbonyl: COC(=O)CNC(=O)CC=O, COC(=O)CNC(=O)[CH]C=O + [H], 90.0
- vinyl: C=CCNC(=O)CC=O, C=CCNC(=O)[CH]C=O + [H], 90.0
- mercapto: O=CCC(=O)NCS, O=C[CH]C(=O)NCS + [H], 90.1
- formyl: O=CCNC(=O)CC=O, O=C[CH]C(=O)NCC=O + [H], 90.1
- acetamido: CC(=O)NCNC(=O)CC=O, CC(=O)NCNC(=O)[CH]C=O + [H], 90.1
- bromo: O=CCC(=O)NCBr, O=C[CH]C(=O)NCBr + [H], 90.2
- ethynyl: C#CCNC(=O)CC=O, C#CCNC(=O)[CH]C=O + [H], 90.2
- chloro: O=CCC(=O)NCCl, O=C[CH]C(=O)NCCl + [H], 90.2
- fluoro: O=CCC(=O)NCF, O=C[CH]C(=O)NCF + [H], 90.2
- hydroxy: O=CCC(=O)NCO, O=C[CH]C(=O)NCO + [H], 90.2
- carbamoyl: NC(=O)CNC(=O)CC=O, NC(=O)CNC(=O)[CH]C=O + [H], 90.2
- hydroxymethyl: O=CCC(=O)NCCO, O=C[CH]C(=O)NCCO + [H], 90.3
- carboxy: O=CCC(=O)NCC(=O)O, O=C[CH]C(=O)NCC(=O)O + [H], 90.3
- aminomethyl: NCCNC(=O)CC=O, NCCNC(=O)[CH]C=O + [H], 90.3
- methylsulfonyl: CS(=O)(=O)CNC(=O)CC=O, CS(=O)(=O)CNC(=O)[CH]C=O + [H], 90.3
- trifluoromethyl: O=CCC(=O)NCC(F)(F)F, O=C[CH]C(=O)NCC(F)(F)F + [H], 90.4
- cyano: N#CCNC(=O)CC=O, N#CCNC(=O)[CH]C=O + [H], 90.5
- nitro: O=CCC(=O)NC[N+](=O)[O-], O=C[CH]C(=O)NC[N+](=O)[O-] + [H], 90.5
- acetoxy: CC(=O)OCNC(=O)CC=O, CC(=O)OCNC(=O)[CH]C=O + [H], 91.0
- methoxy: COCNC(=O)CC=O, COCNC(=O)[CH]C=O + [H], 92.0

Proton affinity:

substituent: molecule, product, proton affinity (kcal/mol)
- nitro: O=[N+]([O-])c1ccncc1CO, O=[N+]([O-])c1cc[nH+]cc1CO, 214.1
- cyano: N#Cc1ccncc1CO, N#Cc1cc[nH+]cc1CO, 216.6
- methylsulfonyl: CS(=O)(=O)c1ccncc1CO, CS(=O)(=O)c1cc[nH+]cc1CO, 217.3
- trifluoromethyl: OCc1cnccc1C(F)(F)F, OCc1c[nH+]ccc1C(F)(F)F, 219.2
- formyl: O=Cc1ccncc1CO, O=Cc1cc[nH+]cc1CO, 219.9
- carboxy: O=C(O)c1ccncc1CO, O=C(O)c1cc[nH+]cc1CO, 221.6
- carbamoyl: NC(=O)c1ccncc1CO, NC(=O)c1cc[nH+]cc1CO, 222.0
- acetyl: CC(=O)c1ccncc1CO, CC(=O)c1cc[nH+]cc1CO, 222.5
- methoxycarbonyl: COC(=O)c1ccncc1CO, COC(=O)c1cc[nH+]cc1CO, 223.9
- chloro: OCc1cnccc1Cl, OCc1c[nH+]ccc1Cl, 224.2
- fluoro: OCc1cnccc1F, OCc1c[nH+]ccc1F, 224.4
- bromo: OCc1cnccc1Br, OCc1c[nH+]ccc1Br, 224.4
- H: OCc1cccnc1 (3-hydroxymethylpyridine), OCc1ccc[nH+]c1, 226.7
- ethynyl: C#Cc1ccncc1CO, C#Cc1cc[nH+]cc1CO, 226.8
- acetoxy: CC(=O)Oc1ccncc1CO, CC(=O)Oc1cc[nH+]cc1CO, 227.9
- mercapto: OCc1cnccc1S, OCc1c[nH+]ccc1S, 228.0
- hydroxymethyl: OCc1ccncc1CO, OCc1cc[nH+]cc1CO, 228.8
- aminomethyl: NCc1ccncc1CO, NCc1cc[nH+]cc1CO, 229.2
- vinyl: C=Cc1ccncc1CO, C=Cc1cc[nH+]cc1CO, 229.9
- hydroxy: OCc1cnccc1O, OCc1c[nH+]ccc1O, 230.3
- methyl: Cc1ccncc1CO, Cc1cc[nH+]cc1CO, 230.4
- acetamido: CC(=O)Nc1ccncc1CO, CC(=O)Nc1cc[nH+]cc1CO, 230.9
- ethyl: CCc1ccncc1CO, CCc1cc[nH+]cc1CO, 231.2
- isopropyl: CC(C)c1ccncc1CO, CC(C)c1cc[nH+]cc1CO, 231.6
- phenyl: OCc1cnccc1-c1ccccc1, OCc1c[nH+]ccc1-c1ccccc1, 231.7
- tert-butyl: CC(C)(C)c1ccncc1CO, CC(C)(C)c1cc[nH+]cc1CO, 231.9
- benzyl: OCc1cnccc1Cc1ccccc1, OCc1c[nH+]ccc1Cc1ccccc1, 231.9
- methylthio: CSc1ccncc1CO, CSc1cc[nH+]cc1CO, 233.1
- cyclopropyl: OCc1cnccc1C1CC1, OCc1c[nH+]ccc1C1CC1, 233.2
- methoxy: COc1ccncc1CO, COc1cc[nH+]cc1CO, 233.4
- amino: Nc1ccncc1CO, Nc1cc[nH+]cc1CO, 236.0
- dimethylamino: CN(C)c1ccncc1CO, CN(C)c1cc[nH+]cc1CO, 237.0